Bond strengths (computed, isolated molecules, 298.15 K, ±0.5 kcal/mol)

NNC1NCCCN1:

bond	radicals formed	bond dissociation enthalpy (kcal/mol)
C-H	NNC1NC[CH]CN1 + hydrogen atom, [H]	100.8
N-H	NNC1[N]CCCN1 + hydrogen atom, [H]	97.3
C-H	NNC1N[CH]CCN1 + hydrogen atom, [H]	92.1
C-H	NN[C]1NCCCN1 + hydrogen atom, [H]	91.7
N-H	[NH]NC1NCCCN1 + hydrogen atom, [H]	83.7
N-H	N[N]C1NCCCN1 + hydrogen atom, [H]	80.8
N-N	amino radical, [NH2] + [NH]C1NCCCN1	68.1
C-N	[NH]N + [CH]1NCCCN1	66.3

C1CC(C2=NOCC2)C1:

bond	radicals formed	bond dissociation enthalpy (kcal/mol)
C-C	[CH]1CCC1 + [C]1=NOCC1	106.9
C-H	[CH]1CCC1C1=NOCC1 + hydrogen atom, [H]	100.6
C-H	[CH]1CC(C2=NOCC2)C1 + hydrogen atom, [H]	100.3
C-H	[CH]1CC(C2CCC2)=NO1 + hydrogen atom, [H]	92.9
C-H	C1C[C](C2=NOCC2)C1 + hydrogen atom, [H]	85.3
C-H	[CH]1CON=C1C1CCC1 + hydrogen atom, [H]	83.6